Molecules relaxed and distorted: computed positions (Å); atoms in the order of the SMILES, hydrogens last

# C=CC/C(=C\P(C)C)C1CC1

10.828 eV higher:
atom	x (Å)	y (Å)	z (Å)
C1	-1.578	-1.506	-1.280
C2	-0.727	-2.165	-0.358
C3	0.474	-1.451	0.039
C4	0.649	-0.121	-0.092
C5	0.166	0.869	0.463
P6	-0.662	0.475	2.066
C7	-0.310	2.033	2.936
C8	-2.516	1.135	1.259
C9	1.549	-0.011	-1.453
C10	2.664	-0.465	-1.734
C11	1.610	-0.678	-2.745
H12	-1.783	-0.444	-1.534
H13	-2.568	-2.035	-1.716
H14	-1.017	-3.232	-0.385
H15	0.458	-1.910	1.069
H16	1.565	-2.164	-0.059
H17	0.546	1.968	0.239
H18	-0.285	3.115	2.310
H19	0.650	1.835	3.306
H20	-1.147	1.972	3.823
H21	-3.103	1.500	2.136
H22	-2.375	1.997	0.966
H23	-2.787	0.592	0.637
H24	1.360	1.358	-1.752
H25	3.428	0.027	-2.257
H26	3.119	-1.270	-1.171
H27	1.133	-1.619	-2.368
H28	1.580	-0.145	-3.680

Relaxed:
atom	x (Å)	y (Å)	z (Å)
C1	-1.677	-1.509	-1.214
C2	-0.771	-2.167	-0.494
C3	0.478	-1.579	0.112
C4	0.699	-0.122	-0.199
C5	0.178	0.854	0.564
P6	-0.829	0.588	2.048
C7	-0.307	2.070	3.003
C8	-2.444	1.219	1.428
C9	1.482	0.227	-1.409
C10	2.771	-0.489	-1.742
C11	1.561	-0.705	-2.593
H12	-1.570	-0.454	-1.429
H13	-2.546	-2.016	-1.605
H14	-0.919	-3.224	-0.301
H15	0.421	-1.712	1.194
H16	1.332	-2.173	-0.224
H17	0.357	1.886	0.264
H18	-0.361	2.978	2.400
H19	0.714	1.937	3.354
H20	-0.955	2.186	3.872
H21	-3.132	1.323	2.267
H22	-2.339	2.185	0.933
H23	-2.863	0.499	0.728
H24	1.475	1.282	-1.644
H25	3.576	0.114	-2.134
H26	3.084	-1.292	-1.091
H27	1.047	-1.650	-2.511
H28	1.539	-0.259	-3.576

# COC[SiH2]OCCC(C)=O

Relaxed:
atom	x (Å)	y (Å)	z (Å)
C1	0.865	-2.548	0.636
O2	1.126	-1.428	-0.182
C3	1.840	-0.426	0.526
Si4	2.041	1.071	-0.580
O5	0.602	1.659	-1.095
C6	-0.354	2.271	-0.242
C7	-1.673	1.537	-0.366
C8	-1.622	0.172	0.300
C9	-2.117	-0.998	-0.496
O10	-1.197	0.060	1.430
H11	0.332	-3.278	0.031
H12	1.798	-2.994	0.995
H13	0.251	-2.262	1.494
H14	1.302	-0.153	1.443
H15	2.828	-0.797	0.833
H16	2.770	2.089	0.211
H17	2.786	0.727	-1.800
H18	-0.470	3.310	-0.551
H19	-0.028	2.255	0.802
H20	-1.944	1.451	-1.417
H21	-2.453	2.110	0.143
H22	-2.151	-1.891	0.122
H23	-3.101	-0.785	-0.913
H24	-1.429	-1.152	-1.329

6.320 eV higher:
atom	x (Å)	y (Å)	z (Å)
C1	0.892	-2.477	0.710
O2	1.086	-1.437	-0.151
C3	1.801	-0.477	0.375
Si4	1.858	1.132	-0.415
O5	0.416	1.759	-1.052
C6	-0.334	2.284	0.021
C7	-1.746	1.404	-0.429
C8	-1.613	0.107	0.378
C9	-2.220	-1.113	-0.528
O10	-1.142	0.215	1.384
H11	0.392	-3.248	-0.066
H12	1.921	-2.992	0.927
H13	0.228	-2.059	1.528
H14	1.251	-0.220	1.458
H15	2.978	-0.660	0.787
H16	2.764	2.077	0.283
H17	2.747	0.622	-1.742
H18	-0.260	3.359	-0.523
H19	-0.071	2.169	0.932
H20	-2.082	1.402	-1.527
H21	-2.511	2.073	0.142
H22	-1.903	-1.762	0.159
H23	-3.162	-0.776	-0.870
H24	-1.384	-1.107	-1.317